Computed reaction thermochemistry (gas phase, 298.15 K, from a machine-learned potential, ±0.5 kcal/mol)

reaction	ΔH (kcal/mol)	ΔG (kcal/mol)
NCCC#CCCO + C ⇌ CC#CCCO + CCN	3.2	0.5
O=CCC#CCC(=O)O + ClCl ⇌ O=CC(Cl)C#CCC(=O)O + Cl	-24.2	-24.6
O=CCC#CCCl + [H][H] ⇌ O=CCC=CCCl	-42.9	-33.4
O=[N+]([O-])CC#CCO + [H][H] ⇌ O=[N+]([O-])CC=CCO	-45.2	-34.5
OB(O)C#CCCF + C ⇌ C#CB(O)O + CCCF	6.6	5.4
OCC#CBr + Cl ⇌ OCC#CCl + Br	1.7	1.7
OCC#CCC(F)(F)F + C ⇌ CCC#CCO + FC(F)F	7.1	5.2
OCC#CCl + [H][H] ⇌ OCC=CCl	-49.6	-40.5
OCCC#CCBr ⇌ C=CC#CCBr + O	8.4	-3.1
OCCC#CCS ⇌ C=CC#CCS + O	8.2	-3.1
OCCCC#CC1CO1 ⇌ O=CCCC#CC1CO1 + [H][H]	17.3	8.4
C#CC#[N+][O-] + C ⇌ C#CC + C#[N+][O-]	4.7	2.3